Electron affinities of radicals, calculated (gas phase, 298.15 K, ±2 kJ/mol)

{"radical": "C[Si](C)(C)C(=O)C(=O)[CH]Cl", "anion": "C[Si](C)(C)C(=O)C(=O)[CH-]Cl", "electron_affinity_kj_per_mol": 262.4}